Calculated acidities (isolated molecules, 298.15 K, from a machine-learned potential, ±2 kJ/mol)

NC(=O)c1cccc(NCc2ccccc2)c1:

ion formed                      atom  deprotonation enthalpy (kJ/mol)
NC(=O)c1cccc([N-]Cc2ccccc2)c1   N     1480
[NH-]C(=O)c1cccc(NCc2ccccc2)c1  N     1485

C=CC(C#CC)NC=CBr:

ion formed           atom  deprotonation enthalpy (kJ/mol)
C=CC(C#CC)[N-]C=CBr  N     1501

CN(CC(=O)O)C(=O)CCO:

ion formed               atom  deprotonation enthalpy (kJ/mol)
CN(CC(=O)[O-])C(=O)CCO   O     1381
CN(CC(=O)O)C(=O)[CH-]CO  C     1450
CN([CH-]C(=O)O)C(=O)CCO  C     1467
CN(CC(=O)O)C(=O)CC[O-]   O     1499

CC(C)(C)C1CCN(S)CC1:

ion formed              atom  deprotonation enthalpy (kJ/mol)
CC(C)(C)C1CCN([S-])CC1  S     1478

CSCSSCc1ccc(N)cc1:

ion formed             atom  deprotonation enthalpy (kJ/mol)
CSCSSCc1ccc([NH-])cc1  N     1489

COc1ccc(CNC(=O)CC(C)(C)C)cc1:

ion formed                        atom  deprotonation enthalpy (kJ/mol)
COc1ccc(C[N-]C(=O)CC(C)(C)C)cc1   N     1484
COc1ccc(CNC(=O)[CH-]C(C)(C)C)cc1  C     1551

CC(=O)NCC(=O)COC(C)=O:

ion formed                  atom  deprotonation enthalpy (kJ/mol)
CC(=O)N[CH-]C(=O)COC(C)=O   C     1452
CC(=O)[N-]CC(=O)COC(C)=O    N     1454
CC(=O)NCC(=O)[CH-]OC(C)=O   C     1460
[CH2-]C(=O)OCC(=O)CNC(C)=O  C     1495
[CH2-]C(=O)NCC(=O)COC(C)=O  C     1531

CC(O)c1c[nH]cn1:

ion formed          atom  deprotonation enthalpy (kJ/mol)
CC(O)c1c[n-]cn1     N     1435
CC([O-])c1c[nH]cn1  O     1569

C=CC(OC(=O)CCN)Oc1ccccc1:

ion formed                    atom  deprotonation enthalpy (kJ/mol)
C=CC(OC(=O)[CH-]CN)Oc1ccccc1  C     1492
C=CC(OC(=O)CC[NH-])Oc1ccccc1  N     1597

O=C(C=C(O)C1CCC1)Cc1cccs1:

ion formed                     atom  deprotonation enthalpy (kJ/mol)
O=C(C=C([O-])C1CCC1)Cc1cccs1   O     1412
O=C(C=C(O)C1CCC1)[CH-]c1cccs1  C     1421